## Computed electron affinities of radicals (gas phase, 298.15 K, from a machine-learned potential, ±1.8 kJ/mol)

radical: anion; electron affinity (kJ/mol)
[NH]CC(N)CC1CCC1: [NH-]CC(N)CC1CCC1; 96
[NH]CC(N)CO: [NH-]CC(N)CO; 112
[NH]C(CN)CC1CCC1: [NH-]C(CN)CC1CCC1; 113
[NH]CC(N)CBr: [NH-]CC(N)CBr; 122
[NH]C(N)CCl: [NH-]C(N)CCl; 144
[NH]C(CN)CO: [NH-]C(CN)CO; 152
[NH]C(O)Cc1cccs1: [NH-]C(O)Cc1cccs1; 159
[NH]C(O)CO: [NH-]C(O)CO; 178
NCC(N)C[O]: NCC(N)C[O-]; 210
NC(S)[CH]C(=O)O: NC(S)[CH-]C(=O)O; 217
NC([O])C[SiH3]: NC([O-])C[SiH3]; 225
NC([S])Cc1cccs1: NC([S-])Cc1cccs1; 231
NC(Cl)C[O]: NC(Cl)C[O-]; 235
NC(O)C[O]: NC(O)C[O-]; 239
NC([O])Cc1cccs1: NC([O-])Cc1cccs1; 242
NC([O])CO: NC([O-])CO; 251
NC([S])CC(=O)O: NC([S-])CC(=O)O; 285
NC(O)CB([O])O: NC(O)CB([O-])O; 320
NC(S)CC([O])=O: NC(S)CC(=O)[O-]; 376